## Computed heats of reaction (gas phase, 298.15 K, ±0.03 eV)

reaction: heat of reaction (eV), Gibbs energy of reaction (eV)
- COC(=O)c1ccncc1CO + water (O) → methanol (CO) + O=C(O)c1ccncc1CO: 0.237, 0.183
- COC(=O)c1ccncc1Cc1ccccc1 + water (O) → methanol (CO) + O=C(O)c1ccncc1Cc1ccccc1: 0.239, 0.182
- COC(=O)c1ccncc1Cl + nitric acid (O[N+](=O)[O-]) → COC(=O)c1ccnc([N+](=O)[O-])c1Cl + water (O): -0.981, -0.933
- COC(=O)c1ccncc1N + chlorine (ClCl) → Nc1cnccc1C(=O)OCCl + hydrogen chloride (Cl): -1.211, -1.176
- COC(=O)c1ccncc1N(C)C + chlorine (ClCl) → COC(=O)c1cc(Cl)ncc1N(C)C + hydrogen chloride (Cl): -1.280, -1.256
- COC(=O)c1ccncc1NC(C)=O + water (O) → CC(=O)Nc1cnccc1C(=O)O + methanol (CO): 0.229, 0.176
- COC(=O)c1ccncc1O + nitric acid (O[N+](=O)[O-]) → COC(=O)c1cc([N+](=O)[O-])ncc1O + water (O): -1.246, -1.188
- COC(=O)c1ccncc1OC + nitric acid (O[N+](=O)[O-]) → COC(=O)c1c(OC)cncc1[N+](=O)[O-] + water (O): -1.093, -1.031
- COC(=O)c1ccncc1OC(C)=O + nitric acid (O[N+](=O)[O-]) → COC(=O)c1cc([N+](=O)[O-])ncc1OC(C)=O + water (O): -1.198, -1.141
- COC(=O)c1ccncc1S(C)(=O)=O + water (O) → methanol (CO) + CS(=O)(=O)c1cnccc1C(=O)O: 0.267, 0.211
- COC(=O)c1cnccc1-c1ccccc1 + water (O) → methanol (CO) + O=C(O)c1cnccc1-c1ccccc1: 0.248, 0.197
- COC(=O)c1cnccc1Br + chlorine (ClCl) → COC(=O)c1c(Br)ccnc1Cl + hydrogen chloride (Cl): -1.227, -1.215